## Proton affinities of CS(=O)CSCC(F)F, calculated (isolated molecules, 298.15 K, machine-learned potential, ±2 kJ/mol)

ion formed	atom	proton affinity (kJ/mol)
CS(=[OH+])CSCC(F)F	O	883